Computed effects of one substituent (isolated molecules, 298.15 K, machine-learned potential, ±2 kJ/mol):

**Bond dissociation enthalpy**

{"substituent": "acetamido", "molecule": "C#CC(O)(CNC(C)=O)OC", "product": "C#CC(O)([CH]NC(C)=O)OC + [H]", "bond_dissociation_enthalpy_kj_per_mol": 403}
{"substituent": "methylthio", "molecule": "C#CC(O)(CSC)OC", "product": "C#CC(O)([CH]SC)OC + [H]", "bond_dissociation_enthalpy_kj_per_mol": 407}
{"substituent": "carboxymethyl", "molecule": "C#CC(O)(CCC(=O)O)OC", "product": "C#CC(O)([CH]CC(=O)O)OC + [H]", "bond_dissociation_enthalpy_kj_per_mol": 410}
{"substituent": "nitro", "molecule": "C#CC(O)(C[N+](=O)[O-])OC", "product": "C#CC(O)([CH][N+](=O)[O-])OC + [H]", "bond_dissociation_enthalpy_kj_per_mol": 427}
{"substituent": "difluoromethyl", "molecule": "C#CC(O)(CC(F)F)OC", "product": "C#CC(O)([CH]C(F)F)OC + [H]", "bond_dissociation_enthalpy_kj_per_mol": 429}
{"substituent": "H", "molecule": "C#CC(C)(O)OC", "product": "C#CC([CH2])(O)OC + [H]", "bond_dissociation_enthalpy_kj_per_mol": 434}

**Hydrolysis of the C(=O)-N bond with O**

{"substituent": "cyano", "molecule": "CN(CC#N)C(=O)CC1CO1", "product": "CNCC#N + O=C(O)CC1CO1", "reaction_enthalpy_kj_per_mol": 17}
{"substituent": "chloromethyl", "molecule": "CN(CCCl)C(=O)CC1CO1", "product": "CNCCCl + O=C(O)CC1CO1", "reaction_enthalpy_kj_per_mol": 25}
{"substituent": "2-furyl", "molecule": "CN(Cc1ccco1)C(=O)CC1CO1", "product": "CNCc1ccco1 + O=C(O)CC1CO1", "reaction_enthalpy_kj_per_mol": 27}
{"substituent": "2-thienyl", "molecule": "CN(Cc1cccs1)C(=O)CC1CO1", "product": "CNCc1cccs1 + O=C(O)CC1CO1", "reaction_enthalpy_kj_per_mol": 27}
{"substituent": "H", "molecule": "CN(C)C(=O)CC1CO1", "product": "CNC + O=C(O)CC1CO1", "reaction_enthalpy_kj_per_mol": 28}
{"substituent": "isopropyl", "molecule": "CC(C)CN(C)C(=O)CC1CO1", "product": "CNCC(C)C + O=C(O)CC1CO1", "reaction_enthalpy_kj_per_mol": 30}

**Proton affinity**

{"substituent": "4-chlorophenyl", "molecule": "CP(C)CC(=O)SCc1ccc(Cl)cc1", "product": "CP(C)CC(=[OH+])SCc1ccc(Cl)cc1", "proton_affinity_kj_per_mol": 860}
{"substituent": "fluoromethyl", "molecule": "CP(C)CC(=O)SCCF", "product": "CP(C)CC(=[OH+])SCCF", "proton_affinity_kj_per_mol": 860}
{"substituent": "H", "molecule": "CSC(=O)CP(C)C", "product": "CSC(=[OH+])CP(C)C", "proton_affinity_kj_per_mol": 865}
{"substituent": "tert-butyl", "molecule": "CP(C)CC(=O)SCC(C)(C)C", "product": "CP(C)CC(=[OH+])SCC(C)(C)C", "proton_affinity_kj_per_mol": 876}
{"substituent": "dimethylphosphino", "molecule": "CP(C)CSC(=O)CP(C)C", "product": "CP(C)CSC(=[OH+])CP(C)C", "proton_affinity_kj_per_mol": 890}
{"substituent": "carboxymethyl", "molecule": "CP(C)CC(=O)SCCC(=O)O", "product": "CP(C)CC(=[OH+])SCCC(=O)O", "proton_affinity_kj_per_mol": 896}